# Vibrations of COC(=O)[C@H]1CCC=C[C@@H]1OC(C)=O, C10H14O4, calculated (isolated molecules, harmonic)

Harmonic vibrations (cm^-1): 44, 67, 72, 88, 97, 111, 139, 162, 194, 220, 237, 278, 330, 342, 358, 433, 471, 522, 553, 603, 645, 690, 691, 764, 778, 855, 890, 920, 934, 949, 992, 1007, 1037, 1069, 1072, 1080, 1083, 1108, 1115, 1187, 1200, 1220, 1226, 1254, 1275, 1300, 1316, 1324, 1351, 1381, 1384, 1405, 1411, 1428, 1478, 1480, 1485, 1487, 1496, 1502, 1508, 1706, 1787, 1796, 3022, 3052, 3066, 3066, 3067, 3071, 3080, 3104, 3144, 3153, 3164, 3180, 3182, 3187
Zero-point energy: 609.6 kJ/mol
Entropy at 298.15 K (vibrations below 60 cm^-1 counted as 60): 500.3 J/(mol K)
Rotational constants (GHz): 0.888, 0.640, 0.430